# Enthalpies of homolysis of NC(=O)c1nc(F)cs1 (calculated, gas phase, 298.15 K, machine-learned potential, ±0.5 kcal/mol)

| bond | radicals formed | enthalpy of homolysis (kcal/mol) |
| --- | --- | --- |
| C-F | NC(=O)c1n[c]cs1 + fluorine atom ([F]) | 127.3 |
| C-H | NC(=O)c1nc(F)[c]s1 + hydrogen atom ([H]) | 120.8 |
| N-H | [NH]C(=O)c1nc(F)cs1 + hydrogen atom ([H]) | 116.7 |
| C-N | amino radical ([NH2]) + O=[C]c1nc(F)cs1 | 104.3 |
| C-C | N[C]=O + Fc1cs[c]n1 | 104.1 |